Geometry and vibrations of O=C1N[C@@H](c2ccccc2)[C@@H]1CCl, C10H10ClNO (calculated, gas phase, Å, at the energy minimum):

Vibrational wavenumbers, cm⁻¹: 26, 39, 70, 88, 134, 217, 230, 276, 307, 368, 410, 438, 496, 558, 625, 628, 662, 711, 746, 766, 790, 824, 862, 892, 933, 951, 992, 1000, 1009, 1018, 1036, 1051, 1104, 1131, 1160, 1174, 1189, 1198, 1209, 1237, 1278, 1291, 1315, 1350, 1363, 1387, 1405, 1490, 1494, 1534, 1635, 1655, 1852, 3057, 3088, 3110, 3156, 3174, 3180, 3190, 3199, 3209, 3618
Zero-point energy: 4.934 eV
Entropy at 298.15 K (vibrations below 60 cm^-1 counted as 60): 452.4 J/(mol K)
Rotational constants (GHz): 0.958, 0.509, 0.358

23
C10H10ClNO
H 1.50 3.30 -1.43
C 0.22 -1.74 -0.65
C -1.39 -0.73 0.82
C -2.29 -1.74 0.54
C 0.58 1.74 -0.27
H -3.27 -1.74 1.00
C 1.71 2.28 -1.11
H 1.19 -1.74 -1.11
H -1.66 0.06 1.51
H 1.87 0.04 0.33
O 0.35 3.48 1.56
C -0.13 -0.72 0.23
H 0.79 0.89 2.69
C -0.69 -2.76 -0.94
H -0.36 1.75 -0.81
C 0.49 2.37 1.13
C -1.95 -2.76 -0.35
Cl 1.94 1.28 -2.57
H -0.41 -3.54 -1.63
H -2.65 -3.55 -0.57
C 0.84 0.40 0.48
H 2.65 2.27 -0.56
N 0.68 1.15 1.72